## Conformers, computed (gas phase, atoms numbered as in the SMILES, hydrogens last, from a machine-learned potential, ±0.4 kJ/mol)

### CCO[C@H]1C[C@@H]([N+](=O)[O-])C[C@H]1C

| conformer | shape | energy above the lowest (kJ/mol) |
| --- | --- | --- |
| 1 | C1-C2-O3-C4 180°; C2-O3-C4-C5 75°; C5-C6-N7-O8 153° | 0.0 |
| 2 | C1-C2-O3-C4 86°; C2-O3-C4-C5 79°; C5-C6-N7-O8 155° | 6.8 |

### O=C(COc1ccccc1)/N=C/CO

| conformer | shape | energy above the lowest (kJ/mol) |
| --- | --- | --- |
| 1 | O1-C2-C3-O4 -152°; C2-C3-O4-C5 63°; C3-O4-C5-C6 -168°; O1-C2-N11-C12 70°; N11-C12-C13-O14 2°; hydrogen bond O14-H···N11 2.08 Å | 0.0 |
| 2 | O1-C2-C3-O4 4°; C2-C3-O4-C5 -78°; C3-O4-C5-C6 3°; O1-C2-N11-C12 -38°; N11-C12-C13-O14 -1°; hydrogen bond O14-H···N11 2.08 Å | 7.4 |
| 3 | O1-C2-C3-O4 -173°; C2-C3-O4-C5 76°; C3-O4-C5-C6 -180°; O1-C2-N11-C12 -53°; N11-C12-C13-O14 -2°; hydrogen bond O14-H···N11 2.08 Å | 7.8 |
| 4 | O1-C2-C3-O4 0°; C2-C3-O4-C5 -76°; C3-O4-C5-C6 1°; O1-C2-N11-C12 -3°; N11-C12-C13-O14 0°; hydrogen bond O14-H···N11 2.07 Å | 9.1 |

### O=C(COc1ccccc1)/N=C\CO

| conformer | shape | energy above the lowest (kJ/mol) |
| --- | --- | --- |
| 1 | O1-C2-C3-O4 -177°; C2-C3-O4-C5 -77°; C3-O4-C5-C6 -2°; O1-C2-N11-C12 -71°; N11-C12-C13-O14 0°; hydrogen bond O14-H···O1 2.12 Å | 0.0 |
| 2 | O1-C2-C3-O4 155°; C2-C3-O4-C5 -65°; C3-O4-C5-C6 -16°; O1-C2-N11-C12 -67°; N11-C12-C13-O14 -131° | 1.1 |
| 3 | O1-C2-C3-O4 -148°; C2-C3-O4-C5 68°; C3-O4-C5-C6 10°; O1-C2-N11-C12 56°; N11-C12-C13-O14 -83°; hydrogen bond O14-H···O1 2.07 Å | 5.5 |